Reaction thermochemistry, computed (isolated molecules, 298.15 K, machine-learned potential, ±2 kJ/mol):

| reaction | type | reaction enthalpy (kJ/mol) |
| --- | --- | --- |
| CC(=O)CC(C)N=O + C -> CC + CC(CC=O)N=O | exchange of groups with methane | 43 |
| CC(=O)CC(C)N=O + ClCl -> CC(=O)CC(C)(Cl)N=O + Cl | chlorination of a saturated carbon | -119 |
| COC=CCC#N + [H][H] -> COCCCC#N | hydrogenation of the C=C bond | -116 |
| COC=CCC#N + C=CC=C -> COC1CC=CCC1CC#N | Diels-Alder reaction with 1,3-butadiene | -170 |
| Oc1ccoc1Cl + ClCl -> Oc1cc(Cl)oc1Cl + Cl | chlorination of the aromatic ring | -108 |
| Oc1ccoc1Cl + O[N+](=O)[O-] -> O=[N+]([O-])c1coc(Cl)c1O + O | nitration of the aromatic ring with nitric acid | -116 |